Enthalpies of homolysis (calculated, isolated molecules, 298.15 K, machine-learned potential, ±0.02 eV)

**COc1cccc(C(=O)CBr)c1**

{"bond": "C-H", "radicals_formed": "COc1[c]ccc(C(=O)CBr)c1 + hydrogen atom, [H]", "enthalpy_of_homolysis_ev": 4.926}
{"bond": "C-H", "radicals_formed": "COc1c[c]cc(C(=O)CBr)c1 + hydrogen atom, [H]", "enthalpy_of_homolysis_ev": 4.903}
{"bond": "C-H", "radicals_formed": "COc1cc[c]c(C(=O)CBr)c1 + hydrogen atom, [H]", "enthalpy_of_homolysis_ev": 4.898}
{"bond": "C-H", "radicals_formed": "COc1[c]c(C(=O)CBr)ccc1 + hydrogen atom, [H]", "enthalpy_of_homolysis_ev": 4.868}
{"bond": "C-O", "radicals_formed": "methoxy radical, C[O] + O=C(CBr)c1c[c]ccc1", "enthalpy_of_homolysis_ev": 4.455}
{"bond": "C-H", "radicals_formed": "[CH2]Oc1cccc(C(=O)CBr)c1 + hydrogen atom, [H]", "enthalpy_of_homolysis_ev": 4.264}
{"bond": "C-C", "radicals_formed": "COc1c[c]ccc1 + O=[C]CBr", "enthalpy_of_homolysis_ev": 4.235}
{"bond": "C-H", "radicals_formed": "COc1cccc(C(=O)[CH]Br)c1 + hydrogen atom, [H]", "enthalpy_of_homolysis_ev": 3.980}
{"bond": "C-C", "radicals_formed": "COc1cccc([C]=O)c1 + [CH2]Br", "enthalpy_of_homolysis_ev": 3.531}
{"bond": "C-O", "radicals_formed": "methyl radical, [CH3] + [O]c1cccc(C(=O)CBr)c1", "enthalpy_of_homolysis_ev": 2.907}
{"bond": "C-Br", "radicals_formed": "[CH2]C(=O)c1cccc(OC)c1 + bromine atom, [Br]", "enthalpy_of_homolysis_ev": 2.710}

**C#CCc1ccc(-c2cccs2)cc1**

{"bond": "C-H", "radicals_formed": "[C]#CCc1ccc(-c2cccs2)cc1 + hydrogen atom, [H]", "enthalpy_of_homolysis_ev": 5.775}
{"bond": "C-C", "radicals_formed": "C#CCc1cc[c]cc1 + [c]1cccs1", "enthalpy_of_homolysis_ev": 5.365}
{"bond": "C-H", "radicals_formed": "C#CCc1ccc(-c2cc[c]s2)cc1 + hydrogen atom, [H]", "enthalpy_of_homolysis_ev": 5.099}
{"bond": "C-H", "radicals_formed": "C#CCc1ccc(-c2c[c]cs2)cc1 + hydrogen atom, [H]", "enthalpy_of_homolysis_ev": 5.003}
{"bond": "C-H", "radicals_formed": "C#CCc1ccc(-c2[c]ccs2)cc1 + hydrogen atom, [H]", "enthalpy_of_homolysis_ev": 4.965}
{"bond": "C-H", "radicals_formed": "C#CCc1[c]cc(-c2cccs2)cc1 + hydrogen atom, [H]", "enthalpy_of_homolysis_ev": 4.900}
{"bond": "C-H", "radicals_formed": "C#CCc1c[c]c(-c2cccs2)cc1 + hydrogen atom, [H]", "enthalpy_of_homolysis_ev": 4.855}
{"bond": "C-C", "radicals_formed": "[C]#C + [CH2]c1ccc(-c2cccs2)cc1", "enthalpy_of_homolysis_ev": 4.777}
{"bond": "C-C", "radicals_formed": "C#C[CH2] + [c]1ccc(-c2cccs2)cc1", "enthalpy_of_homolysis_ev": 3.943}
{"bond": "C-H", "radicals_formed": "C#C[CH]c1ccc(-c2cccs2)cc1 + hydrogen atom, [H]", "enthalpy_of_homolysis_ev": 3.375}